**Heats of reaction, calculated (gas phase, 298.15 K, ±4 kJ/mol)**

reaction                                                                type                             reaction enthalpy (kJ/mol)
O=C(CC(O)c1ncn[nH]1)c1ccccc1 + O -> OC(CC(O)(O)c1ccccc1)c1ncn[nH]1      hydration of the carbonyl group  -11.5
O=C(CC(O)c1ncn[nH]1)c1ccccc1 + NO -> ON=C(CC(O)c1ncn[nH]1)c1ccccc1 + O  oxime formation                  -36.0